**Calculated isomers (isolated molecules, 298.15 K)**

C11H12 (±0.5 kcal/mol)

isomer: relative enthalpy (kcal/mol)
c1ccc2c(c1)C[C@H]1CC[C@@H]21: 0.0
c1cc2c(c3c1CCC3)CC2: 7.7

C13H22N2O3S2 (±0.9 kcal/mol)

CS(=O)(=O)[C@H]1[C@H]2CCCS[C@H]2C[C@]2(C(N)=O)CC[C@]12N: 0.0
O=C(CN[C@H]1O[C@H]2CNCC[C@@H]2S1)[C@H]1COCCSC1: 32.3

C6H6N2O4S (±0.6 kcal/mol)

CS(=O)(=O)c1cnc(C(=O)O)nc1: 0.0
COc1c(/C=N/O)nsc1C(=O)O: 36.9

C8H12O2 (±0.2 kcal/mol)

C=C[C@H]1CC[C@@H]1C(=O)OC: 0.0
C=C[C@H]1CC[C@H]1C(=O)OC: 0.7

C4H6N4O3S (±0.5 kcal/mol)

NC(=O)c1n[nH]cc1S(N)(=O)=O: 0.0
O=[N+]([O-])c1nsnc1NCCO: 75.6

C7H8N2O (±0.5 kcal/mol)

CC(=O)Nc1ccccn1: 0.0
CC(=O)Nc1cccnc1: 6.8
NCc1cccnc1C=O: 24.6
Nc1ncccc1[C@H]1CO1: 36.3
C=C/C=C(\C#N)C(=O)CN: 45.3